Conformers, computed (gas phase, atoms numbered as in the SMILES, hydrogens last, from a machine-learned potential, ±0.1 kcal/mol)

O=[N+]([O-])/C=C/CCO

conformer: shape | energy above the lowest (kcal/mol)
1: O1-N2-C4-C5 178°; C4-C5-C6-C7 -109°; C5-C6-C7-O8 67°; C6-C7-O8-H15 -66° | 0.00
2: O1-N2-C4-C5 0°; C4-C5-C6-C7 -123°; C5-C6-C7-O8 -63°; C6-C7-O8-H15 175° | 0.10
3: O1-N2-C4-C5 -179°; C4-C5-C6-C7 -119°; C5-C6-C7-O8 64°; C6-C7-O8-H15 -177° | 0.36
4: O1-N2-C4-C5 1°; C4-C5-C6-C7 -8°; C5-C6-C7-O8 67°; C6-C7-O8-H15 174° | 0.46
5: O1-N2-C4-C5 1°; C4-C5-C6-C7 120°; C5-C6-C7-O8 176°; C6-C7-O8-H15 178° | 0.56

O=[N+]([O-])/C=C\CCO

1: O1-N2-C4-C5 26°; C4-C5-C6-C7 -99°; C5-C6-C7-O8 56°; C6-C7-O8-H15 37°; hydrogen bond O8-H···O1 2.09 Å | 0.00
2: O1-N2-C4-C5 -157°; C4-C5-C6-C7 -96°; C5-C6-C7-O8 -60°; C6-C7-O8-H15 176° | 0.64
3: O1-N2-C4-C5 -12°; C4-C5-C6-C7 -157°; C5-C6-C7-O8 -61°; C6-C7-O8-H15 178° | 0.75
4: O1-N2-C4-C5 -4°; C4-C5-C6-C7 -174°; C5-C6-C7-O8 -58°; C6-C7-O8-H15 -68° | 0.91

O=[N+]([O-])/C=C\S

1: O1-N2-C4-C5 -179°; C4-C5-S6-H9 0° | 0.00
2: O1-N2-C4-C5 -180°; C4-C5-S6-H9 180° | 0.03

Br/C=C/[C@H]1CO1

conformer: shape; energy above the lowest (kcal/mol)
1: C2-C3-C4-C5 153°; 0.00
2: C2-C3-C4-C5 -72°; 0.22

Br/C=C\c1cccs1

1: C2-C3-C4-C5 180°; 0.00
2: C2-C3-C4-C5 0°; 1.03

C#C/C=C/C(=C)C

1: C3-C4-C5-C6 180°; 0.00
2: C3-C4-C5-C6 -35°; 3.16